Calculated positions (pm), relaxed molecules. Atoms in the order of the SMILES, hydrogens last

atom x y z
C1 18.4 290.2 -209.2
O2 75.2 173.5 -149.7
C3 -7.7 109.6 -64.8
O4 -120.4 145.7 -38.7
N5 51.9 -0.5 -13.9
C6 -14.6 -78.5 87.4
C7 -120.3 -171.9 28.8
C8 91.2 -157.4 160.6
O9 207.0 -164.4 128.4
O10 40.3 -221.9 266.7
H11 -5.3 364.2 -133.2
H12 94.5 328.0 -276.7
H13 -72.1 264.9 -263.9
H14 149.7 -17.0 -30.6
H15 -62.6 -11.8 159.1
H16 -192.7 -112.2 -25.8
H17 -74.0 -243.1 -39.4
H18 -171.5 -226.3 108.0
H19 113.1 -271.1 306.6

Bonds of each atom but hydrogen, with their lengths:
C1: O2 142.8, H11 108.7, H12 108.5, H13 108.7
O2: C1 142.8, C3 134.8
C3: O2 134.8, O4 121.2, N5 135.1
O4: C3 121.2
N5: C3 135.1, C6 144.1, H14 100.6
C6: N5 144.1, C7 152.7, C8 150.9, H15 109.1
C7: C6 152.7, H16 108.6, H17 108.9, H18 108.9
C8: C6 150.9, O9 120.4, O10 134.2
O9: C8 120.4
O10: C8 134.2, H19 96.5

Double bonds: C3=O4, C8=O9

SMILES: COC(=O)N[C@@H](C)C(=O)O

---

atom x y z
C1 -0.3 -329.3 15.3
C2 121.2 -275.8 27.3
C3 174.5 -218.0 154.8
C4 191.9 -65.4 146.5
C5 299.7 -28.9 47.6
C6 281.9 44.7 -61.9
N7 62.6 -5.3 120.4
C8 47.9 130.7 138.3
C9 -42.7 212.2 80.7
C10 -143.4 174.9 -18.6
C11 -184.1 269.8 -113.6
C12 -278.3 239.8 -210.8
C13 -334.2 112.7 -213.9
Cl14 -451.3 73.7 -335.6
C15 -298.3 17.1 -120.2
C16 -203.9 48.6 -23.1
H17 -67.1 -335.9 100.3
H18 -35.4 -368.8 -78.9
H19 185.6 -270.3 -59.7
H20 106.3 -240.5 236.8
H21 271.5 -262.3 178.1
H22 223.6 -31.0 245.5
H23 398.3 -68.5 70.0
H24 185.5 86.9 -87.0
H25 364.3 65.5 -128.6
H26 16.9 -43.5 38.8
H27 118.3 173.2 208.8
H28 -36.9 316.8 107.3
H29 -140.2 368.6 -111.1
H30 -308.2 313.6 -283.7
H31 -344.6 -80.5 -122.3
H32 -181.1 -25.1 52.7

Bonds of each atom but hydrogen, with their lengths:
C1: C2 133.3, H17 108.3, H18 108.0
C2: C1 133.3, C3 149.8, H19 108.4
C3: C2 149.8, C4 153.8, H20 109.0, H21 109.2
C4: C3 153.8, C5 150.8, N7 145.0, H22 109.5
C5: C4 150.8, C6 133.1, H23 108.6
C6: C5 133.1, H24 108.2, H25 108.0
N7: C4 145.0, C8 138.0, H26 101.0
C8: N7 138.0, C9 134.8, H27 108.3
C9: C8 134.8, C10 146.3, H28 108.1
C10: C9 146.3, C11 140.3, C16 140.1
C11: C10 140.3, C12 138.6, H29 108.1
C12: C11 138.6, C13 138.9, H30 108.0
C13: C12 138.9, Cl14 173.3, C15 138.6
Cl14: C13 173.3
C15: C13 138.6, C16 139.0, H31 108.0
C16: C10 140.1, C15 139.0, H32 108.2

Double bonds: C1=C2, C5=C6, C8=C9
Aromatic bonds: C10:C11, C10:C16, C11:C12, C12:C13, C13:C15, C15:C16

SMILES: C=CC[C@@H](C=C)N/C=C\c1ccc(Cl)cc1